Vibrations of O=C(O)[C@@H](NCCO)[C@@H]1CO1, C6H11NO4 (computed, isolated molecules, harmonic)

Frequencies (harmonic, cm-1): 47, 56, 92, 112, 149, 172, 214, 240, 317, 360, 379, 427, 477, 566, 591, 614, 649, 737, 807, 848, 868, 882, 901, 938, 1001, 1006, 1077, 1108, 1124, 1152, 1166, 1185, 1188, 1204, 1240, 1282, 1293, 1322, 1366, 1383, 1392, 1406, 1440, 1446, 1492, 1515, 1524, 1531, 1811, 2971, 2990, 2993, 3094, 3103, 3129, 3156, 3231, 3527, 3762, 3786
Zero-point energy: 114.1 kcal/mol
Entropy at 298.15 K (vibrations below 60 cm^-1 counted as 60): 439.7 J/(mol K)
Rotational constants (GHz): 1.493, 0.847, 0.675